Reaction energies (calculated, isolated molecules, 298.15 K, ±3 kJ/mol)

reaction	type	ΔH (kJ/mol)	ΔG (kJ/mol)
CC(=O)O (acetic acid) + Oc1cc(C(F)(F)F)no1 = CC(=O)Oc1cc(C(F)(F)F)no1 + O (water)	reverse of the hydrolysis of the C(=O)-O bond	15	21
O=C(CCl)Oc1cc(C(F)(F)F)no1 + Cl (hydrogen chloride) = CC(=O)Oc1cc(C(F)(F)F)no1 + ClCl (chlorine)	reverse of the chlorination of a saturated carbon	87	84
CC (ethane) + O=COc1cc(C(F)(F)F)no1 = CC(=O)Oc1cc(C(F)(F)F)no1 + C (methane)	reverse of the exchange of groups with methane	-50	-48
ClC1CC(C2CCN=N2)C1 + Cl (hydrogen chloride) = C1CC(C2CCN=N2)C1 + ClCl (chlorine)	reverse of the chlorination of a saturated carbon	133	131
ClC1(C2CCN=N2)CCC1 + Cl (hydrogen chloride) = C1CC(C2CCN=N2)C1 + ClCl (chlorine)	reverse of the chlorination of a saturated carbon	139	134
CCC(C)C1CCN=N1 = C1CC(C2CCN=N2)C1 + [H][H] (hydrogen)	reverse of the opening of the four-membered ring with hydrogen	145	114
CCCCC1CCN=N1 = C1CC(C2CCN=N2)C1 + [H][H] (hydrogen)	reverse of the opening of the four-membered ring with hydrogen	141	113
CS(=O)(=O)c1cnc(C2CC2)nc1[N+](=O)[O-] + O (water) = CS(=O)(=O)c1cnc(C2CC2)nc1 + O[N+](=O)[O-] (nitric acid)	reverse of the nitration of the aromatic ring with nitric acid	96	89
CC(C)c1ncc(S(C)(=O)=O)cn1 = CS(=O)(=O)c1cnc(C2CC2)nc1 + [H][H] (hydrogen)	reverse of the opening of the three-membered ring with hydrogen	146	114
CS(=O)(=O)c1cnc(C2(Cl)CC2)nc1 + Cl (hydrogen chloride) = CS(=O)(=O)c1cnc(C2CC2)nc1 + ClCl (chlorine)	reverse of the chlorination of a saturated carbon	104	101
CS(=O)(=O)c1cnc(C2CC2)nc1Cl + Cl (hydrogen chloride) = CS(=O)(=O)c1cnc(C2CC2)nc1 + ClCl (chlorine)	reverse of the chlorination of the aromatic ring	119	115
O=C1CC(=O)N(OCCl)C(=O)N1 + Cl (hydrogen chloride) = CON1C(=O)CC(=O)NC1=O + ClCl (chlorine)	reverse of the chlorination of a saturated carbon	120	116
CON1C(=O)NC(=O)C(Cl)C1=O + Cl (hydrogen chloride) = CON1C(=O)CC(=O)NC1=O + ClCl (chlorine)	reverse of the chlorination of a saturated carbon	86	83
NC1CCC(N)C(Cl)C1 + Cl (hydrogen chloride) = NC1CCC(N)CC1 + ClCl (chlorine)	reverse of the chlorination of a saturated carbon	137	136
NC1CCC(N)(Cl)CC1 + Cl (hydrogen chloride) = NC1CCC(N)CC1 + ClCl (chlorine)	reverse of the chlorination of a saturated carbon	158	155
C=Cc1cccc(CCCC2CC2)c1 = C=Cc1cccc(C=CCC2CC2)c1 + [H][H] (hydrogen)	reverse of the hydrogenation of the C=C bond	110	72
C=Cc1cccc(C(Br)C(Br)CC2CC2)c1 = C=Cc1cccc(C=CCC2CC2)c1 + BrBr (bromine)	reverse of the addition of bromine to the C=C bond	113	60
C=Cc1cc(Cl)cc(C=CCC2CC2)c1 + Cl (hydrogen chloride) = C=Cc1cccc(C=CCC2CC2)c1 + ClCl (chlorine)	reverse of the chlorination of the aromatic ring	124	121
CC(O)c1cccc(C=CCC2CC2)c1 = C=Cc1cccc(C=CCC2CC2)c1 + O (water)	reverse of the addition of water to the C=C bond	41	-8
COC(=O)c1nc(SCCl)co1 + Cl (hydrogen chloride) = COC(=O)c1nc(SC)co1 + ClCl (chlorine)	reverse of the chlorination of a saturated carbon	112	108
COC(=O)c1nc(SC)c(Cl)o1 + Cl (hydrogen chloride) = COC(=O)c1nc(SC)co1 + ClCl (chlorine)	reverse of the chlorination of the aromatic ring	105	103
COC=O (methyl formate) + CSc1coc(C)n1 = COC(=O)c1nc(SC)co1 + C (methane)	reverse of the exchange of groups with methane	-1	9
COC(=O)c1nc(SC)c([N+](=O)[O-])o1 + O (water) = COC(=O)c1nc(SC)co1 + O[N+](=O)[O-] (nitric acid)	reverse of the nitration of the aromatic ring with nitric acid	97	89
C#CCC(OC)N1CCCC1(Cl)Cl + Cl (hydrogen chloride) = C#CCC(OC)N1CCCC1Cl + ClCl (chlorine)	reverse of the chlorination of a saturated carbon	110	107
C#CCC(OC)N1CCCC1O + Cl (hydrogen chloride) = C#CCC(OC)N1CCCC1Cl + O (water)	reverse of the exchange of chlorine for hydroxyl	-21	-23
C#C (acetylene) + CCC(OC)N1CCCC1Cl = C#CCC(OC)N1CCCC1Cl + C (methane)	reverse of the exchange of groups with methane	-33	-33
C#CCC(OC)N1C=CCC1 + Cl (hydrogen chloride) = C#CCC(OC)N1CCCC1Cl	reverse of the loss of hydrogen chloride	-74	-29
O=[N+]([O-])c1c(CS)cccc1OS(=O)(=O)O + O (water) = O=S(=O)(O)Oc1cccc(CS)c1 + O[N+](=O)[O-] (nitric acid)	reverse of the nitration of the aromatic ring with nitric acid	112	99
CS (methanethiol) + Cc1cccc(OS(=O)(=O)O)c1 = O=S(=O)(O)Oc1cccc(CS)c1 + C (methane)	reverse of the exchange of groups with methane	-12	0
O=S(=O)(O)Oc1cc(CS)ccc1Cl + Cl (hydrogen chloride) = O=S(=O)(O)Oc1cccc(CS)c1 + ClCl (chlorine)	reverse of the chlorination of the aromatic ring	116	113
O=S(=O)(O)Oc1cccc(C(S)Cl)c1 + Cl (hydrogen chloride) = O=S(=O)(O)Oc1cccc(CS)c1 + ClCl (chlorine)	reverse of the chlorination of a saturated carbon	111	107
Cc1cc2c(o1)NC(Cl)C2 + Cl (hydrogen chloride) = Cc1cc2c(o1)NCC2 + ClCl (chlorine)	reverse of the chlorination of a saturated carbon	139	137
ClCc1cc2c(o1)NCC2 + Cl (hydrogen chloride) = Cc1cc2c(o1)NCC2 + ClCl (chlorine)	reverse of the chlorination of a saturated carbon	113	112
Cc1oc2c(c1[N+](=O)[O-])CCN2 + O (water) = Cc1cc2c(o1)NCC2 + O[N+](=O)[O-] (nitric acid)	reverse of the nitration of the aromatic ring with nitric acid	124	120
Cc1oc2c(c1Cl)CCN2 + Cl (hydrogen chloride) = Cc1cc2c(o1)NCC2 + ClCl (chlorine)	reverse of the chlorination of the aromatic ring	116	115
CS(=O)(=O)CCCCC(=O)O = CS(=O)(=O)C1CC1CC(=O)O + [H][H] (hydrogen)	reverse of the opening of the three-membered ring with hydrogen	138	106
COC(=O)CC1CC1S(C)(=O)=O + O (water) = CS(=O)(=O)C1CC1CC(=O)O + CO (methanol)	reverse of the esterification with methanol	21	16
CS(=O)(=O)C1CC1C(Cl)C(=O)O + Cl (hydrogen chloride) = CS(=O)(=O)C1CC1CC(=O)O + ClCl (chlorine)	reverse of the chlorination of a saturated carbon	102	99
CC(CCC(=O)O)S(C)(=O)=O = CS(=O)(=O)C1CC1CC(=O)O + [H][H] (hydrogen)	reverse of the opening of the three-membered ring with hydrogen	146	109
CC (ethane) + O=CNc1ccc([N+](=O)[O-])nc1 = CC(=O)Nc1ccc([N+](=O)[O-])nc1 + C (methane)	reverse of the exchange of groups with methane	-39	-38
CC(=O)Nc1cnc([N+](=O)[O-])c(Cl)c1 + Cl (hydrogen chloride) = CC(=O)Nc1ccc([N+](=O)[O-])nc1 + ClCl (chlorine)	reverse of the chlorination of the aromatic ring	94	92
CC(=O)Nc1ccc(N)nc1 + 2 O (water) = CC(=O)Nc1ccc([N+](=O)[O-])nc1 + 3 [H][H] (hydrogen)	reverse of the reduction of the nitro group with hydrogen	484	470
CC(=O)O (acetic acid) + Nc1ccc([N+](=O)[O-])nc1 = CC(=O)Nc1ccc([N+](=O)[O-])nc1 + O (water)	reverse of the hydrolysis of the C(=O)-N bond	-2	4